## Enthalpies of homolysis (calculated, isolated molecules, 298.15 K, some bonds left out, from a machine-learned potential, ±0.4 kcal/mol)

### CS(=O)(=O)CCCBr

| bond | radicals formed | enthalpy of homolysis (kcal/mol) |
| --- | --- | --- |
| C-H | [CH2]S(=O)(=O)CCCBr + hydrogen atom ([H]) | 104.7 |
| C-H | CS(=O)(=O)[CH]CCBr + hydrogen atom ([H]) | 101.0 |
| C-H | CS(=O)(=O)CC[CH]Br + hydrogen atom ([H]) | 99.4 |
| C-H | CS(=O)(=O)C[CH]CBr + hydrogen atom ([H]) | 95.9 |
| C-C | [CH2]S(C)(=O)=O + [CH2]CBr | 90.7 |
| C-C | [CH2]CS(C)(=O)=O + [CH2]Br | 89.1 |
| C-S | C[S](=O)=O + [CH2]CCBr | 72.4 |
| C-S | methyl radical ([CH3]) + O=[S](=O)CCCBr | 72.0 |
| C-Br | [CH2]CCS(C)(=O)=O + bromine atom ([Br]) | 71.6 |

### N#CC1CN(F)CCO1

| bond | radicals formed | enthalpy of homolysis (kcal/mol) |
| --- | --- | --- |
| C-C | [C]#N + FN1C[CH]OCC1 | 112.7 |
| C-H | N#CC1[CH]N(F)CCO1 + hydrogen atom ([H]) | 98.2 |
| C-H | N#CC1CN(F)C[CH]O1 + hydrogen atom ([H]) | 98.0 |
| C-H | N#C[C]1CN(F)CCO1 + hydrogen atom ([H]) | 88.6 |
| F-N | N#CC1C[N]CCO1 + fluorine atom ([F]) | 70.3 |

### Cc1ccc(C)s1

| bond | radicals formed | enthalpy of homolysis (kcal/mol) |
| --- | --- | --- |
| C-H | Cc1[c]cc(C)s1 + hydrogen atom ([H]) | 115.1 |
| C-C | methyl radical ([CH3]) + Cc1cc[c]s1 | 108.1 |
| C-H | [CH2]c1ccc(C)s1 + hydrogen atom ([H]) | 86.4 |

### C=C(C)CN=C=S

| bond | radicals formed | enthalpy of homolysis (kcal/mol) |
| --- | --- | --- |
| C-H | [CH]=C(C)CN=C=S + hydrogen atom ([H]) | 112.4 |
| C-C | C=[C]CN=C=S + methyl radical ([CH3]) | 100.6 |
| C-H | [CH2]C(=C)CN=C=S + hydrogen atom ([H]) | 89.6 |
| C-C | C=[C]C + [CH2]N=C=S | 89.4 |
| C-H | C=C(C)[CH]N=C=S + hydrogen atom ([H]) | 79.4 |
| C-N | [CH2]C(=C)C + [N]=C=S | 60.8 |

### CC(CF)N=[N+]=[N-]

| bond | radicals formed | enthalpy of homolysis (kcal/mol) |
| --- | --- | --- |
| C-F | [CH2]C(C)N=[N+]=[N-] + fluorine atom ([F]) | 113.2 |
| C-H | [CH2]C(CF)N=[N+]=[N-] + hydrogen atom ([H]) | 103.7 |
| C-H | CC([CH]F)N=[N+]=[N-] + hydrogen atom ([H]) | 100.5 |
| C-H | C[C](CF)N=[N+]=[N-] + hydrogen atom ([H]) | 89.6 |
| C-C | C[CH]N=[N+]=[N-] + [CH2]F | 82.6 |
| C-C | methyl radical ([CH3]) + [N-]=[N+]=N[CH]CF | 82.5 |
| C-N | C[CH]CF + [N]=[N+]=[N-] | 72.6 |

### NS(=O)(=O)CBr

| bond | radicals formed | enthalpy of homolysis (kcal/mol) |
| --- | --- | --- |
| N-H | [NH]S(=O)(=O)CBr + hydrogen atom ([H]) | 107.5 |
| C-H | NS(=O)(=O)[CH]Br + hydrogen atom ([H]) | 99.1 |
| N-S | amino radical ([NH2]) + O=[S](=O)CBr | 79.6 |
| C-S | N[S](=O)=O + [CH2]Br | 69.8 |
| C-Br | [CH2]S(N)(=O)=O + bromine atom ([Br]) | 68.4 |

### C=C(C)C=CCBr

| bond | radicals formed | enthalpy of homolysis (kcal/mol) |
| --- | --- | --- |
| C-C | C=[C]C + [CH]=CCBr | 114.8 |
| C-H | [CH]=C(C)C=CCBr + hydrogen atom ([H]) | 112.7 |
| C-H | C=C(C)C=[C]CBr + hydrogen atom ([H]) | 107.7 |
| C-H | C=C(C)[C]=CCBr + hydrogen atom ([H]) | 104.1 |
| C-C | [CH]=CC(=C)C + [CH2]Br | 101.5 |
| C-C | C=[C]C=CCBr + methyl radical ([CH3]) | 91.2 |
| C-H | [CH2]C(=C)C=CCBr + hydrogen atom ([H]) | 91.0 |
| C-H | C=C(C)C=C[CH]Br + hydrogen atom ([H]) | 81.7 |
| C-Br | [CH2]C=CC(=C)C + bromine atom ([Br]) | 52.1 |

### C1CN(C2CC2)N=N1

| bond | radicals formed | enthalpy of homolysis (kcal/mol) |
| --- | --- | --- |
| C-H | [CH]1CC1N1CCN=N1 + hydrogen atom ([H]) | 109.7 |
| C-H | C1CN([C]2CC2)N=N1 + hydrogen atom ([H]) | 101.3 |
| C-H | [CH]1CN=NN1C1CC1 + hydrogen atom ([H]) | 90.8 |
| C-N | C1CN=N[N]1 + [CH]1CC1 | 87.9 |
| C-H | [CH]1CN(C2CC2)N=N1 + hydrogen atom ([H]) | 82.7 |